Distorted molecules, computed positions (bohr) and forces (hartree/bohr, ±0.00018). Atoms in the order of the SMILES, hydrogens last

# CCC[C@H](N)C(F)F

Energy above the relaxed shape: 0.1349 hartree

atom x y z Fx Fy Fz
C1 -2.212 2.447 -4.228 -0.0289 -0.0817 0.0886
C2 -0.047 1.423 -2.614 0.0466 -0.0025 -0.0120
C3 -0.798 0.515 0.052 0.0993 -0.2107 -0.0975
C4 1.521 -0.669 1.878 -0.0300 0.0811 -0.1699
N5 2.473 -2.606 0.512 0.0566 -0.1332 -0.0248
C6 0.539 -1.237 4.075 -0.0537 0.0356 0.2151
F7 -1.251 -2.965 4.315 -0.0060 -0.0329 -0.0166
F8 2.484 -1.830 5.817 -0.0027 -0.0154 -0.0107
H9 -3.651 0.884 -4.406 0.0145 0.0156 -0.0065
H10 -1.658 3.112 -5.857 0.0305 0.0301 -0.0890
H11 -3.116 3.846 -3.231 -0.0250 0.0385 0.0222
H12 0.945 0.019 -3.920 -0.0079 0.0118 0.0302
H13 1.369 2.954 -2.174 -0.0102 -0.0098 -0.0143
H14 -2.307 -1.034 -0.267 0.0267 0.0125 0.0093
H15 -1.753 1.783 0.621 -0.1176 0.1770 0.1006
H16 2.776 0.884 1.921 0.0182 0.0138 0.0111
H17 1.226 -4.256 0.520 0.0259 0.0449 -0.0018
H18 4.178 -3.430 1.343 -0.0403 0.0257 -0.0182
H19 -0.291 0.398 5.110 0.0039 -0.0003 -0.0157

Bond to hydrogen, length, relaxed length, force on H away from its neighbour:
C1–H9 2.132 2.061 -0.0207
C1–H10 1.845 2.059 0.0986
C1–H11 1.941 2.060 0.0508
C2–H12 2.159 2.058 -0.0296
C2–H13 2.131 2.065 -0.0168
C3–H14 2.186 2.066 -0.0286
C3–H15 1.686 2.069 0.2336
C4–H16 1.997 2.065 0.0224
N5–H17 2.068 1.913 -0.0514
N5–H18 2.068 1.911 -0.0508
C6–H19 2.106 2.060 -0.0095

# C#CCC(=O)O/N=C/NC(C)=O

Energy above the relaxed shape: 0.2854 hartree

atom x y z Fx Fy Fz
C1 0.830 -6.307 9.038 -0.0202 0.0323 -0.0568
C2 -0.148 -5.823 7.073 -0.0600 0.0283 -0.0942
C3 -1.535 -4.637 4.496 0.2966 -0.1460 -0.0046
C4 0.429 -2.843 3.689 -0.0298 0.0947 -0.0361
O5 2.075 -1.707 4.640 0.0373 -0.0169 0.0343
O6 -0.509 -1.760 1.425 -0.0011 -0.0253 -0.0002
N7 0.869 0.418 0.475 -0.0794 -0.0037 -0.0587
C8 -0.700 0.958 -1.477 0.0496 0.0363 -0.0635
N9 0.226 3.255 -3.350 0.1120 -0.0497 0.1717
C10 -0.519 3.538 -5.732 0.2486 0.1704 0.1210
C11 0.684 5.935 -6.717 0.0987 0.0196 0.0527
O12 -2.369 2.876 -6.211 -0.3208 -0.1421 -0.1384
H13 1.262 -7.323 10.483 0.0328 -0.0489 0.0875
H14 -3.029 -4.018 4.834 -0.2362 0.1076 0.0572
H15 -1.564 -5.742 2.734 -0.0081 -0.0210 0.0194
H16 -2.340 -0.135 -2.654 0.0402 0.0245 0.0467
H17 2.186 4.104 -2.607 -0.0780 -0.0370 -0.0332
H18 2.884 5.627 -6.991 -0.0479 0.0104 -0.0070
H19 0.525 7.881 -5.593 -0.0007 -0.0536 -0.0066
H20 -0.384 6.286 -8.194 -0.0338 0.0201 -0.0912

Bond to hydrogen, length, relaxed length, force on H away from its neighbour:
C1–H13 1.818 2.006 0.1046
C3–H14 1.652 2.062 0.2656
C3–H15 2.080 2.061 -0.0052
C8–H16 2.296 2.045 -0.0643
N9–H17 2.262 1.901 -0.0924
C11–H18 2.238 2.059 -0.0477
C11–H19 2.253 2.058 -0.0495
C11–H20 1.856 2.048 0.0958

# CC(=O)Oc1cccc(Cc2ccc(C)cc2)c1

Energy above the relaxed shape: 0.0194 hartree

atom x y z Fx Fy Fz
C1 5.594 7.648 4.861 -0.0041 -0.0345 -0.0066
C2 4.304 5.596 3.296 -0.0112 -0.0040 0.0011
O3 4.068 3.387 3.805 0.0065 0.0124 0.0008
O4 3.309 6.653 1.162 -0.0014 0.0021 -0.0046
C5 1.952 5.127 -0.557 0.0289 0.0160 0.0194
C6 2.814 5.008 -2.970 0.0121 0.0050 -0.0097
C7 1.501 3.495 -4.676 0.0199 0.0079 -0.0402
C8 -0.620 2.222 -4.000 -0.0121 0.0054 0.0442
C9 -1.485 2.438 -1.406 -0.0132 -0.0427 -0.0602
C10 -3.716 0.771 -0.655 -0.0043 0.0290 -0.0005
C11 -3.109 -1.961 -0.488 0.0220 -0.0279 0.0144
C12 -4.658 -3.839 -1.514 0.0319 0.0164 0.0162
C13 -4.072 -6.379 -1.266 -0.0063 -0.0046 -0.0079
C14 -1.942 -7.165 -0.016 0.0067 0.0048 0.0205
C15 -1.324 -9.893 0.298 0.0104 -0.0227 0.0047
C16 -0.412 -5.297 1.119 0.0280 -0.0228 0.0088
C17 -0.900 -2.789 0.862 -0.0269 0.0304 -0.0087
C18 -0.131 3.833 0.226 -0.0241 0.0065 0.0548
H19 7.031 8.444 3.687 0.0075 0.0113 -0.0043
H20 4.220 9.008 5.444 -0.0059 0.0104 0.0009
H21 6.437 6.729 6.482 0.0011 0.0010 0.0026
H22 4.491 6.064 -3.510 -0.0039 -0.0034 0.0007
H23 2.199 3.382 -6.671 -0.0070 0.0008 0.0216
H24 -1.592 1.063 -5.324 -0.0076 -0.0073 -0.0059
H25 -5.235 1.059 -2.047 0.0030 -0.0008 0.0050
H26 -4.402 1.520 1.161 -0.0015 -0.0063 -0.0031
H27 -6.215 -3.237 -2.543 -0.0301 0.0061 -0.0172
H28 -5.299 -7.766 -2.122 -0.0015 -0.0018 -0.0005
H29 0.490 -10.297 -0.701 -0.0129 -0.0014 0.0093
H30 -1.129 -10.522 2.319 0.0018 0.0118 -0.0176
H31 -2.798 -11.142 -0.482 0.0061 0.0076 -0.0014
H32 1.339 -5.816 2.204 -0.0212 0.0001 -0.0124
H33 0.299 -1.373 1.765 -0.0016 -0.0051 -0.0041
H34 -0.805 3.944 2.229 0.0112 0.0006 -0.0200

Bond to hydrogen, length, relaxed length, force on H away from its neighbour:
C1–H19 2.019 2.056 0.0123
C1–H20 2.019 2.056 0.0113
C1–H21 2.045 2.048 0.0021
C6–H22 2.054 2.040 -0.0051
C7–H23 2.117 2.043 -0.0227
C8–H24 2.010 2.045 0.0118
C10–H25 2.080 2.061 -0.0056
C10–H26 2.081 2.063 -0.0045
C12–H27 1.961 2.047 0.0348
C13–H28 2.040 2.046 0.0023
C15–H29 2.110 2.059 -0.0152
C15–H30 2.126 2.059 -0.0201
C15–H31 2.084 2.055 -0.0083
C16–H32 2.124 2.047 -0.0238
C17–H33 2.064 2.046 -0.0062
C18–H34 2.116 2.043 -0.0225

# C#CC[C@H](/C=C/C(N)=O)OC=C

Energy above the relaxed shape: 0.0453 hartree

atom x y z Fx Fy Fz
C1 -4.492 -5.803 1.453 0.0141 0.0274 0.0237
C2 -3.424 -4.060 2.554 -0.0182 -0.0354 -0.0342
C3 -2.011 -1.878 3.400 -0.0550 0.0001 0.0819
C4 -1.662 0.022 1.486 0.0237 0.0468 -0.0694
C5 0.029 -0.894 -0.731 -0.1198 -0.0595 0.0222
C6 2.220 -0.089 -1.178 0.0894 0.0322 -0.0241
C7 3.689 -1.264 -3.303 0.0044 0.0169 0.0108
N8 6.044 -0.350 -3.650 0.0385 0.0169 -0.0022
O9 2.829 -2.873 -4.635 -0.0142 -0.0259 -0.0186
O10 -0.394 2.183 2.501 0.0079 -0.0803 0.0605
C11 -0.848 4.398 1.722 -0.0294 0.0627 -0.0964
C12 -1.849 5.046 -0.608 0.0217 0.0060 0.0476
H13 -5.564 -7.356 0.754 0.0020 0.0014 -0.0005
H14 -0.289 -2.472 4.249 0.0167 -0.0023 0.0071
H15 -3.311 -0.965 5.103 0.0359 -0.0195 -0.0395
H16 -3.484 0.724 0.773 0.0027 -0.0070 -0.0013
H17 -0.789 -2.525 -1.866 0.0136 0.0233 0.0140
H18 3.042 1.479 -0.148 0.0009 -0.0019 0.0005
H19 7.213 -1.033 -5.084 -0.0230 0.0090 0.0233
H20 6.736 1.053 -2.494 -0.0070 -0.0164 -0.0141
H21 -0.038 5.809 2.855 0.0067 0.0178 0.0180
H22 -2.410 3.678 -1.944 -0.0067 -0.0115 -0.0118
H23 -1.809 7.012 -1.152 -0.0049 -0.0009 0.0023

Bond to hydrogen, length, relaxed length, force on H away from its neighbour:
C1–H13 2.012 2.006 -0.0020
C3–H14 2.010 2.060 0.0180
C3–H15 2.329 2.058 -0.0566
C4–H16 2.079 2.069 -0.0043
C5–H17 2.149 2.048 -0.0303
C6–H18 2.048 2.045 -0.0008
N8–H19 1.972 1.896 -0.0337
N8–H20 1.945 1.890 -0.0227
C11–H21 1.983 2.043 0.0257
C12–H22 1.993 2.037 0.0177
C12–H23 2.040 2.038 -0.0016